Calculated effects of one substituent (isolated molecules, 298.15 K, from a machine-learned potential, ±0.5 kcal/mol)

**Bond dissociation enthalpy**

| substituent | molecule | product | bond dissociation enthalpy (kcal/mol) |
| --- | --- | --- | --- |
| vinyl | C=CCC(C)CO | C=C[CH]C(C)CO + [H] | 86.0 |
| formyl | CC(CO)CC=O | CC([CH]C=O)CO + [H] | 90.7 |
| dimethylamino | CC(CO)CN(C)C | CC([CH]N(C)C)CO + [H] | 93.4 |
| methoxycarbonyl | COC(=O)CC(C)CO | COC(=O)[CH]C(C)CO + [H] | 94.2 |
| carbamoyl | CC(CO)CC(N)=O | CC([CH]C(N)=O)CO + [H] | 94.7 |
| acetamido | CC(=O)NCC(C)CO | CC(=O)N[CH]C(C)CO + [H] | 96.8 |
| tert-butyl | CC(CO)CC(C)(C)C | CC([CH]C(C)(C)C)CO + [H] | 97.8 |
| methyl | CCC(C)CO | C[CH]C(C)CO + [H] | 98.2 |
| ethyl | CCCC(C)CO | CC[CH]C(C)CO + [H] | 99.0 |
| bromo | CC(CO)CBr | CC([CH]Br)CO + [H] | 99.1 |
| H | CC(C)CO | [CH2]C(C)CO + [H] | 101.5 |
| trifluoromethyl | CC(CO)CC(F)(F)F | CC([CH]C(F)(F)F)CO + [H] | 101.5 |

| substituent | molecule | product | bond dissociation enthalpy (kcal/mol) |
| --- | --- | --- | --- |
| mercapto | NCCC(F)S | NCC[CH]S + [F] | 107.9 |
| methylsulfonyl | CS(=O)(=O)C(F)CCN | CS(=O)(=O)[CH]CCN + [F] | 110.2 |
| cyclopropyl | NCCC(F)C1CC1 | NCC[CH]C1CC1 + [F] | 113.2 |
| H | NCCCF | [CH2]CCN + [F] | 113.5 |
| cyclobutyl | NCCC(F)C1CCC1 | NCC[CH]C1CCC1 + [F] | 115.1 |
| isopropyl | CC(C)C(F)CCN | CC(C)[CH]CCN + [F] | 115.5 |
| hydroxy | NCCC(O)F | NCC[CH]O + [F] | 117.9 |

**Deprotonation enthalpy**

| substituent | molecule | product | deprotonation enthalpy (kcal/mol) |
| --- | --- | --- | --- |
| nitro | O=[N+]([O-])C1CCCCC1 | O=[N+]([O-])[C-]1CCCCC1 | 357.7 |
| formyl | O=CC1CCCCC1 | O=C[C-]1CCCCC1 | 363.7 |
| acetyl | CC(=O)C1CCCCC1 | CC(=O)[C-]1CCCCC1 | 368.1 |
| carboxy | O=C(O)C1CCCCC1 | O=C(O)[C-]1CCCCC1 | 368.8 |
| methylsulfonyl | CS(=O)(=O)C1CCCCC1 | CS(=O)(=O)[C-]1CCCCC1 | 369.2 |
| methoxycarbonyl | COC(=O)C1CCCCC1 | COC(=O)[C-]1CCCCC1 | 371.9 |
| cyano | N#CC1CCCCC1 | N#C[C-]1CCCCC1 | 375.1 |
| carbamoyl | NC(=O)C1CCCCC1 | NC(=O)[C-]1CCCCC1 | 375.4 |